## Calculated geometry (gas phase, Å, at the energy minimum)

7
C2ClFN2S
C -0.6522 -0.1701 0.5116
N 1.2608 0.1278 -0.6912
S 0.5136 -1.0581 1.3611
N 1.7132 -0.6287 0.2473
C -0.0631 0.4078 -0.5778
Cl -0.8578 1.3892 -1.7136
F -1.9146 -0.0677 0.8626
SMILES: Fc1snnc1Cl

17
C8H7NO
H 0.6239 1.0052 -1.0729
C -1.7266 -0.2619 -0.5728
H -0.3734 -1.8479 -0.5472
C 1.5835 -0.3042 0.3636
C 0.8168 -0.0578 -0.9449
O 2.5590 1.8777 0.3746
H 2.9226 0.5956 1.8758
C 2.4293 0.8032 0.9089
N -5.1286 1.1769 -1.1889
H 0.1464 -1.3199 1.8177
C -0.4011 -0.7836 -0.3146
C 0.2213 -0.5244 1.0827
C -4.0728 0.7323 -0.9995
H 1.2198 -0.4732 -1.8631
H -0.1543 0.4073 1.5026
H 2.1583 -1.2316 0.3502
C -2.8240 0.2065 -0.7721
SMILES: N#CC#C[C@@H]1C[C@H](C=O)C1

17
C8H7NO
C 1.0657 -2.2740 1.5687
H 0.0615 -0.3785 -2.0828
H -1.0795 -1.1059 -0.9292
C 0.5787 -0.1104 0.1067
H -1.0953 0.4838 1.3930
C -0.4191 2.1775 -1.5355
H -2.1109 1.1304 -0.7862
C 1.2830 -3.3991 2.3267
N 1.4596 -4.3518 2.9668
C -1.0257 1.0816 -0.7087
C -0.4033 0.9416 0.6906
C -0.3870 -0.2849 -1.0959
H -0.8209 2.2665 -2.5613
H 1.5031 0.3727 -0.2071
O 0.4736 2.9001 -1.1637
C 0.8725 -1.2837 0.9011
H 0.0441 1.8340 1.1169
SMILES: N#CC#C[C@@H]1C[C@@H](C=O)C1

10
C5HN3S
C 0.1179 0.0914 0.6414
H 0.1274 2.2341 0.1863
N -0.7918 -2.1785 -3.8943
C -0.1356 -0.5316 -0.5964
C -0.3516 -1.0712 -1.6581
C -0.5909 -1.6723 -2.8686
N 0.4772 1.7295 2.2082
N 0.5706 0.6921 2.9660
S 0.3510 -0.7325 2.1095
C 0.2258 1.4390 0.9060
SMILES: N#CC#Cc1cnns1

9
C4N4S
C -0.7014 -0.1609 0.3275
N -2.9955 -0.3977 0.9189
S -2.1808 0.3397 -0.3417
N -2.1831 -0.9521 1.7378
C 0.5664 0.1135 -0.2350
C 2.8517 0.6472 -1.3118
N 3.8803 0.8881 -1.7932
C 1.6333 0.3654 -0.7442
N -0.8709 -0.8433 1.4416
SMILES: N#CC#Cc1nnns1

16
C5BrClF3N5O
N -0.3408 -1.5492 -1.5388
O -0.5807 -0.9162 0.7591
F -0.8220 -3.1326 0.8321
N 0.3196 -0.9120 -2.5568
N 0.5733 0.2936 -0.8367
N 0.8671 0.1758 -2.1655
C 0.9808 1.3936 -0.0554
C 0.0965 2.3393 0.3198
Br -1.6885 2.2730 -0.1955
F -2.5270 -1.9205 0.3450
C 2.3578 1.4541 0.3167
Cl 0.5650 3.6446 1.2927
C -0.1616 -0.7826 -0.5062
C -1.4154 -1.9793 1.0498
N 3.4771 1.4852 0.6124
F -1.7011 -1.8667 2.3273
SMILES: N#C/C(=C(\Cl)Br)n1nnnc1OC(F)(F)F